# Computed bonds broken and formed (gas phase, 298.15 K, bond dissociation enthalpies in kcal/mol, machine-learned potential, ±0.5 kcal/mol)

C=C(C#N)C1CO1 + ClCl (chlorine) → Cl (hydrogen chloride) + C=C(C#N)C1OC1Cl
Broken: H-C in C=C(C#N)C1CO1 104.9, Cl-Cl in ClCl (chlorine) 57.8
Formed: H-Cl in Cl (hydrogen chloride) 103.0, C-Cl in C=C(C#N)C1OC1Cl 89.2
ΔH = 162.7 - 192.2 = -29.5 kcal/mol